## Reaction thermochemistry, calculated (isolated molecules, 298.15 K, from a machine-learned potential, ±0.8 kcal/mol)

| reaction | type | ΔH (kcal/mol) | ΔG (kcal/mol) |
| --- | --- | --- | --- |
| Nc1cccc2cc(C=O)[nH]c12 + methanol, CO = COC(O)c1cc2cccc(N)c2[nH]1 | addition of methanol to the carbonyl group | -6.8 | 5.8 |
| Nc1cccc2cc(CO)[nH]c12 + chlorine, ClCl = Nc1ccc(Cl)c2cc(CO)[nH]c12 + hydrogen chloride, Cl | chlorination of the aromatic ring | -30.1 | -29.6 |
| Nc1cccc2cc(Cl)[nH]c12 + chlorine, ClCl = Nc1c(Cl)ccc2cc(Cl)[nH]c12 + hydrogen chloride, Cl | chlorination of the aromatic ring | -30.4 | -29.8 |